**Enthalpies of isomers (calculated, isolated molecules, 298.15 K)**

C7H5N3O2 (±2 kJ/mol)

isomer: relative enthalpy (kJ/mol)
[N-]=[N+]=Nc1ccc(C(=O)O)cc1: 0
O=[N+]([O-])c1cc2ccncc2[nH]1: 176
CC(=O)Oc1ccc(C#N)nn1: 32

C7H17NO (±1.7 kJ/mol)

CC(C)(C)COCCN: 0
CC(C)COCN(C)C: 42

C13H21N5O3S (±1.3 kJ/mol)

Cc1nsc(OC(=O)[C@]2(N)C[C@H]3CCC[C@](C)(NN)[C@@]32O)n1: 19
Cc1nsc(OC(=O)[C@]2(N)C[C@H]3CCC[C@](C)(NN)[C@]32O)n1: 10
Cc1nsc(OC(=O)[C@]2(N)C[C@@H]3CCC[C@](C)(NN)[C@@]32O)n1: 0
Cc1nsc(OC(=O)[C@]2(N)C[C@@H]3CCC[C@](C)(NN)[C@]32O)n1: 21

C7H14ClN (±1.7 kJ/mol)

CCN1CCC(Cl)CC1: 43
CN(C)[C@H]1CC[C@@H]1CCl: 146
CC[C@H]1C[C@@H](Cl)CCN1: 20
C=C(C)C[C@H](Cl)N(C)C: 104
CC[C@H]1CCC[C@H](Cl)N1: 0
C/N=C(/CCCl)C(C)C: 80
NC[C@H](Cl)CC1CCC1: 108
C=C(C)[C@H](Cl)CN(C)C: 129
CC(C)(C)/C=N/CCCl: 65
CC(C)(C)C/N=C/CCl: 72
CC(C)/C=C/N(C)CCl: 99
CN[C@@H]1CC[C@@H](Cl)CC1: 29

C8H10N2 (±0.8 kJ/mol)

C#CCN(C)/C=C\CC#N: 17
C#CCN(C)/C=C/CC#N: 0

C17H30N2OSi (±1.3 kJ/mol)

C[Si](C)(C)[C@]12CCCCC[C@@]1(COc1cc[nH]n1)CCC2: 0
C[Si](C)(C)[C@]12CCCCC[C@]1(COc1cc[nH]n1)CCC2: 16